Distorted molecules, calculated positions (nm) and forces (kJ/mol/nm, ±9). Atoms in the order of the SMILES, hydrogens last

C[C@@H]1C[C@H]1/C=C\OC(F)(F)F

Energy above the relaxed shape: 439.0 kJ/mol

{"atoms": ["C", "C", "C", "C", "C", "C", "O", "C", "F", "F", "F", "H", "H", "H", "H", "H", "H", "H", "H", "H"],
 "positions": [[-0.0064, 0.1927, 0.2362], [0.0192, 0.0485, 0.2032], [0.1515, 0.0252, 0.1559], [0.0492, 0.0058, 0.0542], [-0.0009, -0.1249, -0.0126], [-0.0548, -0.123, -0.1224], [-0.067, -0.0284, -0.2186], [-0.0876, -0.075, -0.3342], [-0.2073, -0.1418, -0.36], [-0.0902, 0.0482, -0.4058], [0.0102, -0.1441, -0.3853], [-0.119, 0.2207, 0.2217], [0.0546, 0.2704, 0.171], [0.0256, 0.2183, 0.3375], [-0.0363, -0.0204, 0.2631], [0.2173, 0.0834, 0.1398], [0.1984, -0.0967, 0.1819], [0.0308, 0.095, -0.03], [-0.008, -0.2023, 0.0606], [-0.0917, -0.2382, -0.1648]],
 "forces": [[-1285.0, 2376.0, -1455.0], [-1006.0, 1281.0, -928.0], [-3981.0, -13312.0, 1929.0], [-2649.0, 2380.0, -3309.0], [3709.0, 3614.0, 8656.0], [-4090.0, -6453.0, -7410.0], [236.0, 712.0, 4047.0], [-1746.0, 2655.0, -5176.0], [2035.0, 1034.0, 779.0], [-571.0, -2138.0, -144.0], [175.0, -931.0, -104.0], [1934.0, -378.0, 420.0], [-1142.0, -1757.0, 860.0], [-278.0, -278.0, 59.0], [159.0, -506.0, 284.0], [8052.0, 7606.0, -1375.0], [-1012.0, 3685.0, -428.0], [741.0, -1953.0, 2505.0], [14.0, -979.0, -357.0], [707.0, 3342.0, 1148.0]]}

O=C(O)CC(=O)/N=C\CF

Energy above the relaxed shape: 45.3 kJ/mol

{"atoms": ["O", "C", "O", "C", "C", "O", "N", "C", "C", "F", "H", "H", "H", "H", "H", "H"],
 "positions": [[0.028, -0.0887, -0.1455], [0.1178, -0.117, -0.0872], [0.2265, -0.1733, -0.1423], [0.1334, -0.1007, 0.0616], [0.0204, -0.0185, 0.119], [-0.0625, -0.0642, 0.1939], [0.0279, 0.1179, 0.0862], [-0.0719, 0.1754, 0.0326], [-0.2013, 0.1112, -0.0076], [-0.2679, 0.1976, -0.0926], [0.208, -0.1828, -0.2366], [0.1327, -0.1994, 0.1076], [0.2291, -0.0533, 0.0821], [-0.0651, 0.2823, 0.0133], [-0.2637, 0.094, 0.08], [-0.1836, 0.0171, -0.0594]],
 "forces": [[-8574.0, 2738.0, -5442.0], [7428.0, -2291.0, 5152.0], [822.0, -372.0, -119.0], [224.0, -70.0, 286.0], [133.0, -44.0, -42.0], [-78.0, -8.0, 35.0], [-15.0, 26.0, 4.0], [20.0, 42.0, -9.0], [-18.0, -7.0, -13.0], [14.0, -14.0, 4.0], [34.0, -4.0, 68.0], [9.0, 15.0, 20.0], [15.0, 11.0, 45.0], [-3.0, -20.0, 5.0], [8.0, -8.0, -6.0], [-19.0, 6.0, 10.0]]}